Distorted molecules, computed positions (Å) and forces (eV/Å, ±0.009). Atoms in the order of the SMILES, hydrogens last

**C=C(/C=C\c1ccc([N+](=O)[O-])cc1)B(O)O**

Energy above the relaxed shape: 0.291 eV

26
positions, forces
C 0.427 2.862 2.397 0.001 -0.006 -0.012
C 0.580 2.130 1.279 0.011 -0.009 0.012
C 1.850 1.422 1.048 0.026 0.017 0.008
C 2.020 0.241 0.424 -0.057 0.085 0.145
C 0.968 -0.659 -0.067 1.056 -0.440 -1.221
C 1.275 -1.412 -1.261 -6.191 -0.659 3.207
C 0.230 -2.271 -1.723 1.600 0.732 -0.073
C -0.976 -2.369 -1.045 0.241 0.136 0.020
N -2.008 -3.273 -1.566 0.031 -0.027 -0.047
O -1.749 -3.904 -2.580 -0.014 0.003 0.004
O -3.064 -3.341 -0.953 0.027 0.024 0.007
C -1.233 -1.657 0.115 -0.007 0.029 0.043
C -0.253 -0.805 0.603 0.084 -0.152 -0.265
B -0.544 2.196 0.180 0.009 0.008 0.014
O -1.815 2.485 0.570 0.000 -0.002 -0.001
O -0.289 2.052 -1.152 0.000 0.005 -0.010
H 1.207 2.927 3.146 0.000 0.001 0.005
H -0.489 3.404 2.581 -0.004 0.008 0.002
H 2.745 1.913 1.414 0.002 0.020 -0.004
H 3.036 -0.107 0.275 -0.013 0.011 0.004
H 2.148 -1.330 -1.732 3.307 0.302 -1.786
H 0.391 -2.854 -2.615 -0.130 -0.090 -0.041
H -2.177 -1.780 0.620 -0.005 -0.001 0.005
H -0.429 -0.264 1.521 0.044 0.011 -0.015
H -2.403 2.569 -0.184 -0.009 -0.001 -0.005
H 0.627 1.836 -1.333 -0.003 -0.004 0.003

**C=CO[C@@H](/C=C/CCl)[C@@H]1CO1**

Energy above the relaxed shape: 4.281 eV

22
positions, forces
C 0.302 1.727 -2.134 1.900 0.362 -2.677
C 1.368 1.583 -1.289 -7.848 -0.390 -1.440
O 1.164 1.165 -0.073 4.018 0.030 2.509
C -0.013 1.021 0.449 -3.860 -7.379 1.745
C -0.700 -0.397 0.064 2.563 1.501 -0.671
C -0.114 -1.389 -0.642 5.235 8.179 1.371
C -0.792 -2.454 -0.992 -4.654 -8.703 -1.025
Cl -1.111 -2.541 -2.801 0.210 -0.026 0.314
C 0.014 0.989 1.968 4.613 0.394 -0.214
C 0.446 -0.280 2.809 -5.381 7.994 -5.182
O -0.924 0.483 2.793 0.228 -0.918 0.283
H 0.697 2.097 -3.156 -1.194 -0.610 1.579
H -0.764 1.344 -2.105 1.749 0.710 0.484
H 2.314 1.741 -1.456 4.802 1.120 -1.312
H -0.783 1.625 0.208 -1.989 3.082 -1.379
H -1.677 -0.436 0.444 -1.284 -0.485 0.327
H 0.949 -1.155 -1.087 -2.059 -0.714 1.004
H -1.836 -2.460 -0.537 1.332 -0.149 -0.568
H -0.300 -3.484 -0.712 -0.843 1.845 -0.748
H 0.592 1.976 2.089 -0.993 -1.079 1.557
H 0.406 -1.144 2.432 -0.438 -6.387 -2.874
H 0.876 -0.043 3.599 3.894 1.624 6.916

**CC#CC1C=C1**

Energy above the relaxed shape: 0.876 eV

12
positions, forces
C 1.709 1.020 1.774 -0.034 0.003 0.019
C 0.920 0.328 0.760 -4.537 -3.966 -5.850
C 0.201 -0.299 -0.165 7.535 6.587 9.699
C -0.515 -0.928 -1.089 -2.284 -2.494 -3.378
C -1.564 -0.186 -1.881 -0.348 -0.015 -0.140
C -2.019 -0.991 -0.980 -0.301 0.032 -0.195
H 1.304 0.843 2.769 -0.007 -0.007 0.014
H 1.711 2.094 1.597 0.002 0.025 -0.013
H 2.740 0.673 1.763 0.034 -0.018 -0.011
H 0.003 -1.753 -1.566 -0.107 -0.147 -0.185
H -1.719 0.558 -2.638 0.034 0.012 0.008
H -2.835 -1.416 -0.429 0.013 -0.012 0.034

**C#CCc1cccc(/C=C/CC(=O)O)c1**

Energy above the relaxed shape: 0.488 eV

27
positions, forces
C 3.253 -4.065 -1.951 1.152 -0.627 -1.182
C 2.468 -3.506 -1.247 -0.982 0.615 0.937
C 1.478 -2.851 -0.374 1.351 -1.706 1.282
C 0.728 -1.785 -1.009 -1.294 2.389 -0.468
C 0.376 -1.773 -2.351 0.265 -1.942 -1.673
C -0.461 -0.832 -2.935 1.026 0.518 1.567
C -0.850 0.240 -2.152 -0.828 0.142 0.090
C -0.544 0.302 -0.788 0.743 0.190 -0.004
C -0.984 1.486 -0.021 1.756 -0.957 2.650
C -0.501 1.837 1.232 -0.971 -0.098 -2.688
C -1.006 3.045 1.951 -1.262 -0.806 -1.175
C -1.339 2.707 3.353 0.038 0.364 1.192
O -1.065 1.712 3.970 0.038 -0.255 -0.362
O -1.944 3.750 3.945 -0.616 -0.014 1.701
C 0.273 -0.708 -0.238 -0.723 -0.075 -1.685
H 3.960 -4.494 -2.639 -0.345 0.137 0.418
H 2.006 -2.485 0.548 -0.517 -0.273 -0.805
H 0.773 -3.638 -0.034 0.338 0.344 -0.054
H 0.734 -2.593 -3.023 -0.221 0.682 0.829
H -0.669 -0.846 -3.968 -0.282 -0.181 -0.953
H -1.459 1.018 -2.601 0.041 0.051 0.134
H -1.777 2.022 -0.459 -0.809 0.807 -0.355
H 0.325 1.317 1.695 -0.066 -0.172 -0.038
H -1.906 3.500 1.453 0.855 -0.488 0.468
H -0.252 3.792 1.960 0.704 0.875 0.184
H -2.099 3.495 4.902 0.294 0.336 -1.621
H 0.526 -0.691 0.772 0.312 0.141 1.612

**FC(F)(F)O/C=C/CC1CCC1**

Energy above the relaxed shape: 1.410 eV

23
positions, forces
F 2.814 0.139 -3.119 -0.178 0.847 0.795
C 2.401 -1.120 -3.097 2.201 0.940 -6.816
F 2.370 -1.481 -4.455 -0.496 0.523 0.656
F 3.346 -1.833 -2.669 2.441 -1.911 2.696
O 1.241 -1.328 -2.674 -4.295 -0.688 2.355
C 1.083 -1.180 -1.307 -1.193 0.725 1.805
C -0.093 -1.265 -0.627 1.727 -1.549 -5.992
C -0.223 -1.028 0.734 -0.773 1.891 4.975
C -1.197 0.205 0.953 -0.187 -2.225 2.146
C -0.784 1.594 0.620 1.268 0.934 -2.303
C -1.457 2.144 1.856 -1.682 -2.580 -0.793
C -1.422 0.684 2.485 0.130 0.845 -2.714
H 1.962 -0.827 -0.805 0.428 -0.068 0.174
H -0.928 -1.579 -1.293 0.213 0.284 0.924
H -0.637 -1.893 1.334 0.336 0.785 -0.746
H 0.722 -0.704 1.268 -0.661 -0.627 -0.867
H -2.150 -0.088 0.536 -0.412 0.216 -0.280
H -1.119 1.951 -0.399 0.365 -0.094 1.122
H 0.326 1.709 0.651 -0.688 -0.106 0.044
H -2.475 2.394 1.591 -0.261 0.223 0.219
H -0.997 2.912 2.344 1.125 1.985 1.423
H -0.479 0.555 2.953 0.657 -0.272 0.939
H -2.274 0.314 3.029 -0.067 -0.078 0.239

**C=CCCNC(=O)[C@@H](N)Oc1ccccc1**

Energy above the relaxed shape: 1.095 eV

32
positions, forces
C 0.763 2.317 1.003 -0.049 0.031 -0.027
C -0.435 2.779 0.643 0.034 -0.038 0.015
C -1.723 2.051 0.873 -0.016 0.036 0.009
C -2.311 1.519 -0.434 0.092 0.034 0.105
N -1.429 0.548 -1.044 -0.446 0.590 0.457
C -1.743 -0.751 -1.154 -0.579 1.720 -0.610
O -2.827 -1.248 -0.881 0.500 -0.182 -0.066
C -0.615 -1.449 -1.816 -0.224 -7.381 4.670
N -0.818 -1.761 -3.128 -0.399 0.577 -2.913
O 0.664 -1.070 -1.537 1.497 1.815 -0.919
C 1.205 -1.106 -0.280 -0.329 -0.033 0.107
C 2.524 -0.659 -0.189 -0.058 -0.040 -0.082
C 3.160 -0.628 1.041 0.007 -0.026 -0.043
C 2.493 -1.045 2.191 -0.016 -0.018 0.041
C 1.183 -1.489 2.092 0.034 0.009 -0.026
C 0.525 -1.520 0.862 -0.116 -0.008 -0.008
H 1.665 2.872 0.790 0.010 0.003 0.001
H 0.870 1.374 1.524 0.005 -0.012 0.011
H -0.501 3.725 0.115 -0.004 0.006 -0.002
H -1.561 1.214 1.554 -0.003 0.001 -0.003
H -2.455 2.719 1.331 -0.004 0.006 0.015
H -2.485 2.340 -1.133 0.009 0.001 -0.006
H -3.258 1.015 -0.258 0.009 -0.003 -0.003
H -0.480 0.810 -1.257 -0.017 0.085 0.020
H -0.665 -2.587 -1.164 -0.157 2.447 -1.130
H -0.282 -2.538 -3.491 0.078 0.167 0.380
H -1.796 -1.941 -3.315 0.111 0.178 0.065
H 3.024 -0.339 -1.092 0.011 0.013 -0.009
H 4.181 -0.279 1.101 0.003 0.003 0.002
H 2.991 -1.023 3.149 -0.006 0.009 -0.010
H 0.651 -1.811 2.976 -0.002 -0.003 0.002
H -0.502 -1.851 0.821 0.021 0.013 -0.044

**CC(=O)N[C@@H](O)/C=C\C(N)=O**

Energy above the relaxed shape: 0.393 eV

21
positions, forces
C -2.636 1.332 1.006 -3.070 -0.609 0.394
C -2.026 0.067 0.633 1.743 -3.096 -1.244
O -2.598 -0.857 -0.008 0.544 1.749 1.136
N -0.714 -0.118 1.014 -1.127 0.929 0.318
C 0.057 -1.242 0.600 1.987 -1.586 0.279
O -0.527 -2.499 0.892 -1.830 0.923 -0.833
C 0.410 -1.173 -0.890 0.637 1.104 1.404
C 1.342 -0.357 -1.398 -0.291 -0.387 0.204
C 2.147 0.582 -0.600 0.542 0.390 -0.508
N 3.196 1.142 -1.288 -1.359 -0.524 0.900
O 1.910 0.885 0.556 -0.028 0.094 0.277
H -3.490 1.077 1.702 0.894 0.399 -0.603
H -2.027 2.053 1.446 1.223 0.915 0.770
H -3.107 1.749 0.132 -0.156 0.168 -0.353
H -0.155 0.662 1.334 -0.206 -0.097 -0.032
H 1.015 -1.270 1.220 -1.250 0.455 -0.978
H -1.449 -2.396 0.503 1.266 -0.368 0.653
H -0.133 -1.803 -1.528 -0.652 -0.821 -0.728
H 1.528 -0.399 -2.450 0.143 0.052 -0.491
H 3.775 1.762 -0.786 0.624 0.511 0.284
H 3.433 0.819 -2.185 0.366 -0.202 -0.849

**CCC(=N)OCN(C)C**

Energy above the relaxed shape: 2.050 eV

23
positions, forces
C -1.595 -0.006 -2.396 -0.342 2.001 -3.832
C -0.315 0.816 -2.485 2.160 -6.857 5.101
C -0.033 1.217 -1.019 1.332 4.482 -0.189
N 0.100 2.512 -0.663 -0.255 -4.027 0.474
O 0.192 0.231 -0.112 -0.659 0.892 -1.933
C 0.469 0.660 1.234 1.305 0.034 0.452
N 0.662 -0.524 2.004 -0.887 3.073 1.408
C 1.806 -1.256 1.727 2.379 -1.048 -1.900
C -0.521 -1.286 2.072 -1.465 1.735 8.065
H -1.570 -0.803 -1.771 0.448 -2.278 1.787
H -1.833 -0.333 -3.431 -0.062 -0.144 0.671
H -2.393 0.633 -2.106 -0.829 0.556 0.355
H -0.349 1.549 -3.153 0.057 3.172 -2.399
H 0.548 -0.008 -2.706 -1.718 2.180 0.029
H -0.026 3.106 -1.457 -0.219 0.154 -0.668
H -0.386 1.224 1.601 0.127 0.050 -0.017
H 1.402 1.289 1.234 -0.993 -0.544 -0.049
H 2.040 -2.011 2.486 -0.193 0.317 0.089
H 2.754 -0.595 1.584 -1.806 -1.089 0.130
H 1.556 -1.829 0.789 1.126 0.163 0.347
H -0.458 -2.050 3.012 -0.060 1.443 -2.421
H -1.434 -0.586 2.395 1.921 -1.378 -0.843
H -0.738 -1.725 1.232 -1.368 -2.887 -4.655